Conformers, calculated (isolated molecules, atoms numbered as in the SMILES, hydrogens last, ±0.1 kcal/mol)

**C[S@@](=O)[C@H](F)Cc1ccccc1**

conformer,shape,ΔE (kcal/mol)
1,C1-S2-C4-F5 -41°; S2-C4-C6-C7 -64°; C4-C6-C7-C8 -82°,0.00
2,C1-S2-C4-F5 64°; S2-C4-C6-C7 -165°; C4-C6-C7-C8 89°,1.04
3,C1-S2-C4-F5 -45°; S2-C4-C6-C7 -176°; C4-C6-C7-C8 94°,1.08
4,C1-S2-C4-F5 45°; S2-C4-C6-C7 67°; C4-C6-C7-C8 73°,1.79

**C[S@@](=O)C[C@@H](F)[C@@H]1CO1**

conformer,shape,ΔE (kcal/mol)
1,C1-S2-C4-C5 -64°; S2-C4-C5-F6 88°; C4-C5-C7-C8 48°,0.00
2,C1-S2-C4-C5 -71°; S2-C4-C5-F6 80°; C4-C5-C7-C8 141°,0.01
3,C1-S2-C4-C5 -176°; S2-C4-C5-F6 -51°; C4-C5-C7-C8 145°,0.99
4,C1-S2-C4-C5 172°; S2-C4-C5-F6 -69°; C4-C5-C7-C8 -105°,1.11
5,C1-S2-C4-C5 83°; S2-C4-C5-F6 -61°; C4-C5-C7-C8 145°,1.69

18
C[S@@](=O)C[C@@H](F)[C@@H]1CO1 conformer 1, 0.00 kcal/mol
C -0.0140 -0.0099 2.8228
S -1.3816 -0.0605 1.6626
O -1.7191 1.3501 1.3422
C -0.4944 -0.6892 0.2118
C 0.5631 0.2661 -0.2899
F 1.7586 -0.0031 0.3846
C 0.8417 0.1477 -1.7606
C -0.2241 0.1036 -2.7550
O 0.5013 -1.0790 -2.4034
H 0.7522 0.6672 2.4564
H -0.4300 0.3555 3.7581
H 0.3866 -1.0133 2.9554
H -1.2780 -0.8271 -0.5307
H -0.0630 -1.6641 0.4336
H 0.2864 1.2957 -0.0504
H 1.8027 0.5558 -2.0521
H -0.0294 0.4818 -3.7492
H -1.2589 0.1229 -2.4363

18
C[S@@](=O)C[C@@H](F)[C@@H]1CO1 conformer 2, 0.01 kcal/mol
C 0.8711 0.0262 2.7480
S 0.1697 1.4068 1.8392
O 1.2852 2.0295 1.0844
C -0.8015 0.4743 0.6169
C 0.0475 -0.2312 -0.4132
F 0.5452 -1.4190 0.1243
C -0.7457 -0.5897 -1.6361
C -0.1522 -0.4672 -2.9631
O -1.0648 0.5204 -2.4670
H 1.4818 0.4675 3.5314
H 0.0684 -0.5632 3.1880
H 1.4794 -0.5779 2.0821
H -1.3962 1.2363 0.1119
H -1.4675 -0.2151 1.1366
H 0.8956 0.4010 -0.6812
H -1.5551 -1.2956 -1.4800
H 0.8738 -0.1336 -3.0467
H -0.5344 -1.0696 -3.7756

18
C[S@@](=O)C[C@@H](F)[C@@H]1CO1 conformer 3, 0.99 kcal/mol
C 1.7814 0.3507 2.5083
S 0.1076 0.2331 1.8673
O -0.2889 1.6045 1.4651
C 0.5838 -0.6494 0.3572
C -0.5912 -0.8811 -0.5740
F -1.6295 -1.4617 0.1454
C -1.0925 0.3657 -1.2458
C -1.5993 0.2752 -2.6103
O -0.2741 0.7528 -2.3517
H 1.7181 0.9262 3.4281
H 2.1636 -0.6465 2.7199
H 2.4048 0.8703 1.7834
H 1.0076 -1.6040 0.6720
H 1.3423 -0.0555 -0.1559
H -0.2915 -1.5883 -1.3498
H -1.4045 1.1738 -0.5980
H -1.6480 -0.6924 -3.0942
H -2.2897 1.0267 -2.9673

18
C[S@@](=O)C[C@@H](F)[C@@H]1CO1 conformer 4, 1.11 kcal/mol
C 1.5964 1.5694 -1.8728
S 1.2320 0.3483 -0.6076
O 1.5453 0.9843 0.6955
C -0.5675 0.4493 -0.7966
C -1.2896 -0.6184 0.0023
F -1.0239 -1.8486 -0.5777
C -0.9128 -0.6449 1.4583
C -0.0517 -1.6808 2.0102
O -1.4740 -1.7093 2.2136
H 2.6697 1.7358 -1.8376
H 1.0679 2.4922 -1.6402
H 1.3105 1.1823 -2.8492
H -0.8472 1.4476 -0.4542
H -0.8148 0.3351 -1.8520
H -2.3670 -0.4589 -0.0817
H -0.9294 0.3254 1.9418
H 0.3227 -2.4569 1.3580
H 0.5334 -1.4519 2.8897

**C[S@@](=O)C[C@@H](F)[C@H]1CO1**

conformer,shape,ΔE (kcal/mol)
1,C1-S2-C4-C5 -69°; S2-C4-C5-F6 82°; C4-C5-C7-C8 -130°,0.00
2,C1-S2-C4-C5 -168°; S2-C4-C5-F6 177°; C4-C5-C7-C8 93°,0.41
3,C1-S2-C4-C5 -173°; S2-C4-C5-F6 175°; C4-C5-C7-C8 -128°,0.42
4,C1-S2-C4-C5 -64°; S2-C4-C5-F6 87°; C4-C5-C7-C8 93°,0.42
5,C1-S2-C4-C5 -77°; S2-C4-C5-F6 154°; C4-C5-C7-C8 -132°,1.52

18
C[S@@](=O)C[C@@H](F)[C@H]1CO1 conformer 1, 0.00 kcal/mol
C -1.5585 -1.9680 1.2370
S -1.3295 -1.9355 -0.5425
O -2.4148 -1.0868 -1.0974
C 0.1723 -0.9197 -0.6202
C -0.0517 0.5199 -0.2126
F -0.0225 0.6026 1.1761
C 1.0059 1.4139 -0.7949
C 1.7450 2.3754 0.0149
O 2.3456 1.1395 -0.3978
H -2.4391 -2.5806 1.4119
H -0.6869 -2.4221 1.7055
H -1.7151 -0.9581 1.6035
H 0.4582 -0.9607 -1.6718
H 0.9651 -1.3738 -0.0268
H -1.0397 0.8489 -0.5424
H 0.8807 1.6071 -1.8557
H 2.1537 3.2580 -0.4584
H 1.5311 2.4400 1.0717

18
C[S@@](=O)C[C@@H](F)[C@H]1CO1 conformer 2, 0.41 kcal/mol
C -2.5966 1.0790 0.5735
S -1.3599 -0.0053 -0.1415
O -1.3681 0.2287 -1.6060
C 0.0676 0.8981 0.5057
C 1.3428 0.4037 -0.1519
F 2.3805 1.1870 0.3443
C 1.6390 -1.0316 0.1384
C 1.1674 -2.0699 -0.7789
O 2.5390 -1.6704 -0.7578
H -2.4402 2.0865 0.1934
H -2.5216 1.0484 1.6593
H -3.5654 0.7035 0.2556
H 0.1045 0.7491 1.5863
H -0.0702 1.9557 0.2805
H 1.3000 0.5541 -1.2302
H 1.7917 -1.2781 1.1842
H 0.9716 -3.0598 -0.3896
H 0.6177 -1.7787 -1.6654

18
C[S@@](=O)C[C@@H](F)[C@H]1CO1 conformer 3, 0.42 kcal/mol
C 0.3487 -2.4381 -1.8014
S -0.2141 -1.6945 -0.2697
O 0.4577 -2.4101 0.8426
C 0.6882 -0.1431 -0.4812
C 0.5717 0.6945 0.7779
F 1.3734 1.8129 0.5965
C -0.8458 1.1122 1.0512
C -1.2111 2.5051 1.2828
O -1.4763 1.8717 0.0229
H -0.0142 -1.8489 -2.6418
H 1.4356 -2.4877 -1.7891
H -0.0741 -3.4386 -1.8360
H 0.2617 0.3979 -1.3265
H 1.7335 -0.3916 -0.6650
H 0.9599 0.1433 1.6350
H -1.4659 0.3302 1.4778
H -2.0912 2.7263 1.8711
H -0.4377 3.2584 1.2528

18
C[S@@](=O)C[C@@H](F)[C@H]1CO1 conformer 4, 0.42 kcal/mol
C -0.4585 -0.0620 -2.7818
S -0.2093 -1.4451 -1.6665
O 1.2569 -1.5936 -1.4930
C -0.8020 -0.6749 -0.1329
C 0.0418 0.5035 0.3054
F -0.4415 1.6524 -0.3209
C -0.0069 0.7125 1.7842
C 1.0076 0.0873 2.6302
O 1.0547 1.4836 2.3329
H -0.1393 -0.4090 -3.7610
H 0.1454 0.7811 -2.4597
H -1.5144 0.2016 -2.8013
H -1.8489 -0.3938 -0.2490
H -0.7301 -1.4804 0.5987
H 1.0789 0.3660 -0.0077
H -0.9846 0.9307 2.2008
H 1.7870 -0.5046 2.1664
H 0.7633 -0.1554 3.6554